Electron affinities of radicals, calculated (isolated molecules, 298.15 K, from a machine-learned potential, ±0.6 kcal/mol):

| radical | anion | electron affinity (kcal/mol) |
| --- | --- | --- |
| CC(C)c1nc2ccc(C[O])cc2[nH]1 | CC(C)c1nc2ccc(C[O-])cc2[nH]1 | 50.0 |
| CC(C)C1=Nc2ccc(CO)cc2[N]1 | CC(C)c1nc2ccc(CO)cc2[n-]1 | 74.7 |